Calculated enthalpies of homolysis (gas phase, 298.15 K, ±2 kJ/mol):

**CN(C)c1cc(C(=O)O)cc(O)n1**

| bond | radicals formed | enthalpy of homolysis (kJ/mol) |
| --- | --- | --- |
| C-H | CN(C)c1cc(C(=O)O)[c]c(O)n1 + hydrogen atom ([H]) | 491 |
| C-O | CN(C)c1cc(C(=O)O)c[c]n1 + hydroxyl radical ([OH]) | 479 |
| C-H | CN(C)c1[c]c(C(=O)O)cc(O)n1 + hydrogen atom ([H]) | 479 |
| C-O | CN(C)c1cc([C]=O)cc(O)n1 + hydroxyl radical ([OH]) | 460 |
| O-H | CN(C)c1cc(C([O])=O)cc(O)n1 + hydrogen atom ([H]) | 459 |
| C-C | CN(C)c1c[c]cc(O)n1 + O=[C]O | 441 |
| C-N | C[N]C + O=C(O)c1c[c]nc(O)c1 | 412 |
| O-H | CN(C)c1cc(C(=O)O)cc([O])n1 + hydrogen atom ([H]) | 389 |
| C-H | [CH2]N(C)c1cc(C(=O)O)cc(O)n1 + hydrogen atom ([H]) | 382 |
| C-N | methyl radical ([CH3]) + C[N]c1cc(C(=O)O)cc(O)n1 | 310 |

**CN(C)c1cc(C2CC2)cc(C(=O)O)n1**

| bond | radicals formed | enthalpy of homolysis (kJ/mol) |
| --- | --- | --- |
| C-H | CN(C)c1cc(C2CC2)[c]c(C(=O)O)n1 + hydrogen atom ([H]) | 486 |
| C-C | CN(C)c1c[c]cc(C(=O)O)n1 + [CH]1CC1 | 478 |
| C-O | CN(C)c1cc(C2CC2)cc([C]=O)n1 + hydroxyl radical ([OH]) | 472 |
| C-H | CN(C)c1[c]c(C2CC2)cc(C(=O)O)n1 + hydrogen atom ([H]) | 469 |
| O-H | CN(C)c1cc(C2CC2)cc(C([O])=O)n1 + hydrogen atom ([H]) | 468 |
| C-H | CN(C)c1cc(C2[CH]C2)cc(C(=O)O)n1 + hydrogen atom ([H]) | 454 |
| C-C | CN(C)c1cc(C2CC2)c[c]n1 + O=[C]O | 433 |
| C-H | CN(C)c1cc([C]2CC2)cc(C(=O)O)n1 + hydrogen atom ([H]) | 417 |
| C-N | C[N]C + O=C(O)c1cc(C2CC2)c[c]n1 | 411 |
| C-H | [CH2]N(C)c1cc(C2CC2)cc(C(=O)O)n1 + hydrogen atom ([H]) | 382 |
| C-N | methyl radical ([CH3]) + C[N]c1cc(C2CC2)cc(C(=O)O)n1 | 315 |

**CN(C)c1cc(C2CC2)cc(F)n1**

| bond | radicals formed | enthalpy of homolysis (kJ/mol) |
| --- | --- | --- |
| C-F | CN(C)c1cc(C2CC2)c[c]n1 + fluorine atom ([F]) | 531 |
| C-H | CN(C)c1cc(C2CC2)[c]c(F)n1 + hydrogen atom ([H]) | 485 |
| C-C | CN(C)c1c[c]cc(F)n1 + [CH]1CC1 | 476 |
| C-H | CN(C)c1[c]c(C2CC2)cc(F)n1 + hydrogen atom ([H]) | 471 |
| C-H | CN(C)c1cc(C2[CH]C2)cc(F)n1 + hydrogen atom ([H]) | 454 |
| C-H | CN(C)c1cc([C]2CC2)cc(F)n1 + hydrogen atom ([H]) | 417 |
| C-N | C[N]C + Fc1cc(C2CC2)c[c]n1 | 411 |
| C-H | [CH2]N(C)c1cc(C2CC2)cc(F)n1 + hydrogen atom ([H]) | 380 |
| C-N | methyl radical ([CH3]) + C[N]c1cc(C2CC2)cc(F)n1 | 316 |

**CN(C)c1cc(C=O)nc(C(=O)O)c1**

| bond | radicals formed | enthalpy of homolysis (kJ/mol) |
| --- | --- | --- |
| C-H | CN(C)c1[c]c(C(=O)O)nc(C=O)c1 + hydrogen atom ([H]) | 481 |
| C-H | CN(C)c1[c]c(C=O)nc(C(=O)O)c1 + hydrogen atom ([H]) | 480 |
| C-O | CN(C)c1cc([C]=O)nc(C=O)c1 + hydroxyl radical ([OH]) | 473 |
| O-H | CN(C)c1cc(C=O)nc(C([O])=O)c1 + hydrogen atom ([H]) | 472 |
| C-C | CN(C)c1c[c]nc(C=O)c1 + O=[C]O | 434 |
| C-N | C[N]C + O=Cc1c[c]cc(C(=O)O)n1 | 424 |
| C-C | CN(C)c1c[c]nc(C(=O)O)c1 + formyl radical ([CH]=O) | 399 |
| C-H | CN(C)c1cc([C]=O)nc(C(=O)O)c1 + hydrogen atom ([H]) | 390 |
| C-H | [CH2]N(C)c1cc(C=O)nc(C(=O)O)c1 + hydrogen atom ([H]) | 383 |
| C-N | methyl radical ([CH3]) + C[N]c1cc(C=O)nc(C(=O)O)c1 | 329 |

**CN(C)c1cc(CN)nc(CN)c1**

| bond | radicals formed | enthalpy of homolysis (kJ/mol) |
| --- | --- | --- |
| C-H | CN(C)c1[c]c(CN)nc(CN)c1 + hydrogen atom ([H]) | 469 |
| N-H | CN(C)c1cc(C[NH])nc(CN)c1 + hydrogen atom ([H]) | 418 |
| C-N | C[N]C + NCc1c[c]cc(CN)n1 | 407 |
| C-C | CN(C)c1c[c]nc(CN)c1 + [CH2]N | 386 |
| C-H | [CH2]N(C)c1cc(CN)nc(CN)c1 + hydrogen atom ([H]) | 380 |
| C-H | CN(C)c1cc([CH]N)nc(CN)c1 + hydrogen atom ([H]) | 327 |
| C-N | [CH2]c1cc(N(C)C)cc(CN)n1 + amino radical ([NH2]) | 318 |
| C-N | methyl radical ([CH3]) + C[N]c1cc(CN)nc(CN)c1 | 314 |

**CN(C)c1cc(F)cc(C=O)n1**

| bond | radicals formed | enthalpy of homolysis (kJ/mol) |
| --- | --- | --- |
| C-F | CN(C)c1c[c]cc(C=O)n1 + fluorine atom ([F]) | 529 |
| C-H | CN(C)c1cc(F)[c]c(C=O)n1 + hydrogen atom ([H]) | 497 |
| C-H | CN(C)c1[c]c(F)cc(C=O)n1 + hydrogen atom ([H]) | 478 |
| C-N | C[N]C + O=Cc1cc(F)c[c]n1 | 412 |
| C-C | CN(C)c1cc(F)c[c]n1 + formyl radical ([CH]=O) | 392 |
| C-H | CN(C)c1cc(F)cc([C]=O)n1 + hydrogen atom ([H]) | 390 |
| C-H | [CH2]N(C)c1cc(F)cc(C=O)n1 + hydrogen atom ([H]) | 382 |
| C-N | methyl radical ([CH3]) + C[N]c1cc(F)cc(C=O)n1 | 319 |